Enthalpies of isomers of C11H10ClNO (calculated, gas phase, 298.15 K, ±1 kJ/mol)

{"isomer": "N#C[C@@H](C[C@@H]1CO1)c1ccc(Cl)cc1", "relative_enthalpy_kj_per_mol": 0}
{"isomer": "N#C[C@@H](C[C@H]1CO1)c1ccc(Cl)cc1", "relative_enthalpy_kj_per_mol": 1}